## Bond strengths of O=[N+]([O-])c1ccc(O)cc1, computed (isolated molecules, 298.15 K, ±0.02 eV)

bond: radicals formed, bond dissociation enthalpy (eV)
- C-N: O=[N+][O-] + Oc1cc[c]cc1, 3.269
- O-H: [O]c1ccc([N+](=O)[O-])cc1 + hydrogen atom ([H]), 3.933
- C-O: O=[N+]([O-])c1cc[c]cc1 + hydroxyl radical ([OH]), 4.894
- C-H: O=[N+]([O-])c1c[c]c(O)cc1 + hydrogen atom ([H]), 4.947
- C-H: O=[N+]([O-])c1[c]cc(O)cc1 + hydrogen atom ([H]), 5.013